Computed bonds broken and formed (gas phase, 298.15 K, bond dissociation enthalpies in kcal/mol, ±0.6 kcal/mol)

C=Cc1cccc(OC(F)(F)F)c1 + ClCl → Cl + C=Cc1cc(OC(F)(F)F)ccc1Cl; broken H-C in C=Cc1cccc(OC(F)(F)F)c1 114.0, Cl-Cl in ClCl 57.8; formed H-Cl in Cl 103.0, C-Cl in C=Cc1cc(OC(F)(F)F)ccc1Cl 96.7; ΔH 171.8 - 199.7 = -27.9 kcal/mol